**Reaction enthalpies from bond strengths, computed (gas phase, 298.15 K, bond dissociation enthalpies in kcal/mol, from a machine-learned potential, ±0.5 kcal/mol)**

CC(=O)ONC(=S)NC(C)C + hydrogen chloride, Cl -> CC(C)NC(=S)NOC(=O)CCl + hydrogen, [H][H]; broken C-H in CC(=O)ONC(=S)NC(C)C 98.6, Cl-H in hydrogen chloride, Cl 103.0; formed C-Cl in CC(C)NC(=S)NOC(=O)CCl 76.3, H-H in hydrogen, [H][H] 104.1; ΔH 201.6 - 180.4 = 21.2 kcal/mol